Calculated enthalpies of isomers (gas phase, 298.15 K):

C6H10O (±0.17 kcal/mol)

isomer: relative enthalpy (kcal/mol)
C=C/C=C/[C@@H](C)O: 0.0
C=C/C=C\[C@@H](C)O: 1.7

C9H16SSi (±0.5 kcal/mol)

C[Si](C)(C)CCc1cccs1: 0.0
C[Si](C)(C)[C@H]1C=C[C@@H](S)C=C1: 14.5
CC(C)(C)C[SiH2]c1cccs1: 18.0
C=C[C@@H](S/C=C/[SiH3])C1CCC1: 73.1

C8H15NO2 (±0.2 kcal/mol)

CC(C)[C@@H]1C[C@H](CN)OC1=O: 0.0
CC(C)[C@@H]1C[C@@H](CN)OC1=O: 0.3

C7H11NO4 (±0.2 kcal/mol)

COC(=O)[C@@H]1C[C@H](C(N)=O)CO1: 0.0
COC(=O)[C@@H]1C[C@@H](C(N)=O)CO1: 1.5

C13H23N (±0.6 kcal/mol)

C1CC[C@@]23CCNC[C@@H]2CCC[C@H]3C1: 0.0
C1CC[C@@H]2CC[C@@H]3CCCN[C@]23CC1: 5.1
C1CC[C@@H]2CN[C@H]3CCC[C@@H]3[C@@H]2CC1: 8.4
C=C[C@@H]1CCN[C@@H]2CCCCC[C@@H]2C1: 25.6

C16H17N (±0.7 kcal/mol)

C=CCCc1cccc(-c2ccc(N)cc2)c1: 0.0
C(=C\C1CCCC1)/c1cccc2ccncc12: 2.0
Nc1ccc(-c2cccc(C3CCC3)c2)cc1: 3.9
Nc1ccc(-c2ccc(C3CCC3)cc2)cc1: 4.0
C=Cc1cccc(NCCc2ccccc2)c1: 6.0
C=CCNc1cccc(Cc2ccccc2)c1: 9.8
c1ccc(-c2cccc(NCC3CC3)c2)cc1: 13.2
c1ccc(CNc2cccc(C3CC3)c2)cc1: 15.5

C3H5NO2S (±0.17 kcal/mol)

O=[N+]([O-])/C=C/CS: 0.0
O=[N+]([O-])/C=C\CS: 1.4

C12H23NOSi (±0.7 kcal/mol)

CC(C)c1ccn(CCO[Si](C)(C)C)c1: 0.0
C#C[C@@]1(O)[C@@H]([Si](C)(C)C)CCCN1CC: 63.0
C#C[C@@H]1C[C@]1([C@@H](C)O)[Si](C)(C)CN(C)C: 90.6